## Computed dissociation curves (isolated molecules, molecules kept rigid in the shapes that they have in contact, zero with the same shapes far apart, from a machine-learned potential, ±0.1 kcal/mol)

### CSN1CC1 and dimethyl ether (COC), N···C

distance (Å),interaction energy (kcal/mol)
2.98,-2.0
3.18,-3.7
3.38,-4.1
3.58,-3.9
3.78,-3.4
4.08,-2.7
4.38,-2.0
4.88,-1.2
5.38,-0.7
6.38,-0.3
7.38,-0.2
9.38,-0.1

### CC#CC#CC and N-methylacetamide (CNC(C)=O), C···C

distance (Å),interaction energy (kcal/mol)
2.87,-3.4
3.07,-6.2
3.27,-6.9
3.47,-6.5
3.67,-5.8
3.97,-4.5
4.27,-3.4
4.77,-2.1
5.27,-1.3
6.27,-0.6
7.27,-0.3
9.27,-0.1

### N[C@@H]1CNC1=O and tetrahydrofuran (C1CCOC1), H···O

distance (Å),interaction energy (kcal/mol)
1.51,-2.9
1.71,-7.7
1.91,-8.7
2.11,-8.1
2.31,-7.1
2.61,-5.4
2.91,-4.0
3.41,-2.4
3.91,-1.5
4.91,-0.7
5.91,-0.3
7.91,-0.1

### N/C=C/C=C/F and tetrahydrofuran (C1CCOC1), H···O

distance (Å),interaction energy (kcal/mol)
1.67,-2.9
1.87,-6.2
2.07,-7.0
2.27,-6.6
2.47,-5.8
2.77,-4.5
3.07,-3.4
3.57,-2.2
4.07,-1.4
5.07,-0.7
6.07,-0.4
8.07,-0.2